Vibrations (calculated, isolated molecules, harmonic):

**C=C[C@H]1CN[C@@H]2NCCC[C@@]2(C=O)C1, C11H18N2O**

Frequencies (harmonic, cm-1): 39, 68, 73, 153, 172, 196, 227, 242, 301, 315, 328, 338, 355, 388, 432, 486, 493, 529, 560, 616, 643, 677, 771, 810, 831, 876, 877, 893, 905, 936, 939, 956, 969, 990, 1015, 1020, 1064, 1086, 1098, 1112, 1132, 1161, 1171, 1175, 1189, 1201, 1222, 1236, 1283, 1294, 1304, 1322, 1334, 1338, 1356, 1359, 1370, 1379, 1389, 1396, 1416, 1429, 1464, 1467, 1479, 1484, 1493, 1495, 1497, 1513, 1693, 1761, 2894, 2943, 2957, 3010, 3016, 3021, 3026, 3043, 3087, 3090, 3092, 3095, 3097, 3127, 3145, 3236, 3506, 3523
Zero-point energy: 744.6 kJ/mol
Entropy at 298.15 K (vibrations below 60 cm^-1 counted as 60): 467.2 J/(mol K)
Rotational constants (GHz): 1.274, 0.491, 0.424

**C=C[C@H]1CNC[C@H](Br)[C@H]1CCO, C9H16BrNO**

Frequencies (harmonic, cm-1): 57, 60, 103, 123, 137, 162, 180, 240, 242, 279, 294, 322, 358, 377, 410, 426, 510, 551, 623, 716, 745, 773, 825, 867, 885, 923, 949, 953, 962, 1010, 1030, 1034, 1048, 1073, 1117, 1128, 1130, 1141, 1180, 1184, 1223, 1232, 1287, 1292, 1306, 1324, 1333, 1345, 1360, 1370, 1385, 1388, 1396, 1413, 1430, 1468, 1481, 1482, 1493, 1495, 1519, 1684, 3004, 3017, 3023, 3027, 3039, 3079, 3082, 3083, 3089, 3097, 3111, 3130, 3140, 3231, 3525, 3828
Zero-point energy: 642.0 kJ/mol
Entropy at 298.15 K (vibrations below 60 cm^-1 counted as 60): 475.9 J/(mol K)
Rotational constants (GHz): 0.897, 0.467, 0.343

**C=C[C@H]1CNC[C@@H](Br)[C@@H]1CCO, C9H16BrNO**

Frequencies (harmonic, cm-1): 43, 69, 88, 117, 149, 173, 207, 234, 254, 263, 302, 326, 347, 385, 401, 435, 495, 538, 615, 678, 728, 786, 807, 865, 900, 930, 936, 946, 1002, 1010, 1024, 1049, 1077, 1089, 1124, 1128, 1151, 1166, 1178, 1181, 1215, 1234, 1265, 1283, 1307, 1315, 1323, 1331, 1359, 1366, 1378, 1385, 1401, 1402, 1460, 1462, 1480, 1483, 1495, 1497, 1536, 1689, 2996, 3016, 3020, 3030, 3039, 3048, 3059, 3092, 3102, 3107, 3127, 3138, 3140, 3232, 3511, 3856
Zero-point energy: 642.3 kJ/mol
Entropy at 298.15 K (vibrations below 60 cm^-1 counted as 60): 474.2 J/(mol K)
Rotational constants (GHz): 0.929, 0.471, 0.370